# Calculated proton affinity by substituent (gas phase, 298.15 K, from a machine-learned potential, ±0.02 eV)

substituent	molecule	product	proton affinity (eV)
methylsulfonyl	CS(=O)(=O)CC(=O)CO	CS(=O)(=O)CC(=[OH+])CO	8.406
formyl	O=CCC(=O)CO	O=CCC(=[OH+])CO	8.613
propargyl	C#CCCC(=O)CO	C#CCCC(=[OH+])CO	8.631
hydroxy	O=C(CO)CO	OCC(=[OH+])CO	8.443
dimethylphosphino	CP(C)CC(=O)CO	CP(C)CC(=[OH+])CO	8.888
tert-butyl	CC(C)(C)CC(=O)CO	CC(C)(C)CC(=[OH+])CO	8.776
cyclopropyl	O=C(CO)CC1CC1	OCC(=[OH+])CC1CC1	8.726
carboxymethyl	O=C(O)CCC(=O)CO	O=C(O)CCC(=[OH+])CO	8.848
4-cyanophenyl	N#Cc1ccc(CC(=O)CO)cc1	N#Cc1ccc(CC(=[OH+])CO)cc1	8.463
ethynyl	C#CCC(=O)CO	C#CCC(=[OH+])CO	8.421
vinyl	C=CCC(=O)CO	C=CCC(=[OH+])CO	8.630
benzyl	O=C(CO)CCc1ccccc1	OCC(=[OH+])CCc1ccccc1	8.837
4-chlorophenyl	O=C(CO)Cc1ccc(Cl)cc1	OCC(=[OH+])Cc1ccc(Cl)cc1	8.668
carboxy	O=C(O)CC(=O)CO	O=C(O)CC(=[OH+])CO	8.746
methoxy	COCC(=O)CO	COCC(=[OH+])CO	8.620
methylthio	CSCC(=O)CO	CSCC(=[OH+])CO	8.764
ethyl	CCCC(=O)CO	CCCC(=[OH+])CO	8.674
4-(trifluoromethyl)phenyl	O=C(CO)Cc1ccc(C(F)(F)F)cc1	OCC(=[OH+])Cc1ccc(C(F)(F)F)cc1	8.549
methyl	CCC(=O)CO	CCC(=[OH+])CO	8.600
phenyl	O=C(CO)Cc1ccccc1	OCC(=[OH+])Cc1ccccc1	8.767
nitro	O=C(CO)C[N+](=O)[O-]	O=[N+]([O-])CC(=[OH+])CO	7.993
mercapto	O=C(CO)CS	OCC(=[OH+])CS	8.508
trifluoromethyl	O=C(CO)CC(F)(F)F	OCC(=[OH+])CC(F)(F)F	8.204
methoxycarbonyl	COC(=O)CC(=O)CO	COC(=O)CC(=[OH+])CO	8.582
trifluoromethoxy	O=C(CO)COC(F)(F)F	OCC(=[OH+])COC(F)(F)F	8.107
isopropyl	CC(C)CC(=O)CO	CC(C)CC(=[OH+])CO	8.725
isopropenyl	C=C(C)CC(=O)CO	C=C(C)CC(=[OH+])CO	8.689
cyano	N#CCC(=O)CO	N#CCC(=[OH+])CO	8.040
chloro	O=C(CO)CCl	OCC(=[OH+])CCl	8.219
4-fluorophenyl	O=C(CO)Cc1ccc(F)cc1	OCC(=[OH+])Cc1ccc(F)cc1	8.666
4-pyridyl	O=C(CO)Cc1ccncc1	OCC(=[OH+])Cc1ccncc1	8.527
silyl	O=C(CO)C[SiH3]	OCC(=[OH+])C[SiH3]	8.792
hydroxymethyl	O=C(CO)CCO	OCCC(=[OH+])CO	8.691
fluoro	O=C(CO)CF	OCC(=[OH+])CF	8.212
oxiranyl	O=C(CO)CC1CO1	OCC(=[OH+])CC1CO1	8.659